**Bond strengths (computed, gas phase, 298.15 K, ±2 kJ/mol)**

**CCNS(=O)(=O)CC=O**

bond,radicals formed,bond dissociation enthalpy (kJ/mol)
C-H,[CH2]CNS(=O)(=O)CC=O + [H],428
N-H,CC[N]S(=O)(=O)CC=O + [H],426
C-H,CCNS(=O)(=O)[CH]C=O + [H],402
C-H,C[CH]NS(=O)(=O)CC=O + [H],395
C-H,CCNS(=O)(=O)C[C]=O + [H],379
C-N,[CH2]C + [NH]S(=O)(=O)CC=O,378
C-C,[CH3] + [CH2]NS(=O)(=O)CC=O,361
C-C,[CH2]S(=O)(=O)NCC + [CH]=O,350
N-S,CC[NH] + O=CC[S](=O)=O,322
C-S,CCN[S](=O)=O + [CH2]C=O,271

**CCNS(=O)(=O)CCc1ccccc1**

bond,radicals formed,bond dissociation enthalpy (kJ/mol)
C-H,CCNS(=O)(=O)CCc1cc[c]cc1 + [H],474
C-H,CCNS(=O)(=O)CCc1c[c]ccc1 + [H],472
C-H,CCNS(=O)(=O)CCc1[c]cccc1 + [H],471
C-C,[CH2]CS(=O)(=O)NCC + [c]1ccccc1,438
C-H,[CH2]CNS(=O)(=O)CCc1ccccc1 + [H],429
N-H,CC[N]S(=O)(=O)CCc1ccccc1 + [H],425
C-H,CCNS(=O)(=O)[CH]Cc1ccccc1 + [H],419
C-H,C[CH]NS(=O)(=O)CCc1ccccc1 + [H],392
C-N,[CH2]C + [NH]S(=O)(=O)CCc1ccccc1,379
C-H,CCNS(=O)(=O)C[CH]c1ccccc1 + [H],375
C-C,[CH3] + [CH2]NS(=O)(=O)CCc1ccccc1,359
C-C,[CH2]S(=O)(=O)NCC + [CH2]c1ccccc1,346
C-S,CCN[S](=O)=O + [CH2]Cc1ccccc1,323
N-S,CC[NH] + O=[S](=O)CCc1ccccc1,320

**CCNS(=O)(=O)CCl**

bond,radicals formed,bond dissociation enthalpy (kJ/mol)
C-H,[CH2]CNS(=O)(=O)CCl + [H],428
N-H,CC[N]S(=O)(=O)CCl + [H],426
C-H,CCNS(=O)(=O)[CH]Cl + [H],409
C-H,C[CH]NS(=O)(=O)CCl + [H],395
C-N,[CH2]C + [NH]S(=O)(=O)CCl,381
C-C,[CH3] + [CH2]NS(=O)(=O)CCl,360
C-Cl,[CH2]S(=O)(=O)NCC + [Cl],345
N-S,CC[NH] + O=[S](=O)CCl,323
C-S,CCN[S](=O)=O + [CH2]Cl,286

**CCNS(=O)(=O)CN(C)C**

bond,radicals formed,bond dissociation enthalpy (kJ/mol)
C-H,[CH2]CNS(=O)(=O)CN(C)C + [H],428
N-H,CC[N]S(=O)(=O)CN(C)C + [H],420
C-H,C[CH]NS(=O)(=O)CN(C)C + [H],392
C-H,[CH2]N(C)CS(=O)(=O)NCC + [H],389
C-H,CCNS(=O)(=O)[CH]N(C)C + [H],377
C-N,[CH2]C + CN(C)CS([NH])(=O)=O,374
C-C,[CH3] + [CH2]NS(=O)(=O)CN(C)C,356
C-N,[CH2]S(=O)(=O)NCC + C[N]C,341
C-N,CCNS(=O)(=O)C[N]C + [CH3],329
N-S,CC[NH] + CN(C)C[S](=O)=O,276
C-S,CCN[S](=O)=O + [CH2]N(C)C,273